Computed vibrations of Cc1ccc(C(C)(O)O)cc1, C9H12O2 (gas phase, harmonic)

Harmonic vibrations (cm^-1): 8, 42, 91, 188, 214, 261, 301, 321, 337, 358, 379, 411, 418, 490, 517, 571, 582, 649, 691, 736, 817, 837, 859, 927, 962, 974, 993, 1008, 1041, 1059, 1065, 1124, 1134, 1182, 1197, 1211, 1244, 1321, 1337, 1344, 1408, 1417, 1428, 1440, 1490, 1497, 1501, 1503, 1557, 1623, 1666, 3039, 3047, 3105, 3128, 3131, 3152, 3171, 3172, 3193, 3218, 3809, 3826
Zero-point energy: 507 kJ/mol
Entropy at 298.15 K (vibrations below 60 cm^-1 counted as 60): 429.0 J/(mol K)
Rotational constants (GHz): 2.693, 0.647, 0.584